Bond dissociation enthalpy by substituent, computed (isolated molecules, 298.15 K, ±0.03 eV)

substituent: molecule; product; bond dissociation enthalpy (eV)
dimethylamino: CN(C)c1c[nH]c(-c2ccccc2)n1; CN(C)C1=C[N]C(c2ccccc2)=N1 + [H]; 3.288
amino: Nc1c[nH]c(-c2ccccc2)n1; NC1=C[N]C(c2ccccc2)=N1 + [H]; 3.360
methoxy: COc1c[nH]c(-c2ccccc2)n1; COC1=C[N]C(c2ccccc2)=N1 + [H]; 3.419
phenyl: c1ccc(-c2c[nH]c(-c3ccccc3)n2)cc1; C1=C(c2ccccc2)N=C(c2ccccc2)[N]1 + [H]; 3.670
fluoro: Fc1c[nH]c(-c2ccccc2)n1; FC1=C[N]C(c2ccccc2)=N1 + [H]; 3.677
cyclopropyl: c1ccc(-c2nc(C3CC3)c[nH]2)cc1; C1=C(C2CC2)N=C(c2ccccc2)[N]1 + [H]; 3.679
chloro: Clc1c[nH]c(-c2ccccc2)n1; ClC1=C[N]C(c2ccccc2)=N1 + [H]; 3.718
acetoxy: CC(=O)Oc1c[nH]c(-c2ccccc2)n1; CC(=O)OC1=C[N]C(c2ccccc2)=N1 + [H]; 3.718
bromo: Brc1c[nH]c(-c2ccccc2)n1; BrC1=C[N]C(c2ccccc2)=N1 + [H]; 3.727
methyl: Cc1c[nH]c(-c2ccccc2)n1; CC1=C[N]C(c2ccccc2)=N1 + [H]; 3.750
hydroxymethyl: OCc1c[nH]c(-c2ccccc2)n1; OCC1=C[N]C(c2ccccc2)=N1 + [H]; 3.763
benzyl: c1ccc(Cc2c[nH]c(-c3ccccc3)n2)cc1; C1=C(Cc2ccccc2)N=C(c2ccccc2)[N]1 + [H]; 3.779
tert-butyl: CC(C)(C)c1c[nH]c(-c2ccccc2)n1; CC(C)(C)C1=C[N]C(c2ccccc2)=N1 + [H]; 3.782
H: c1ccc(-c2ncc[nH]2)cc1; C1=CN=C(c2ccccc2)[N]1 + [H]; 3.847
acetyl: CC(=O)c1c[nH]c(-c2ccccc2)n1; CC(=O)C1=C[N]C(c2ccccc2)=N1 + [H]; 3.905
formyl: O=Cc1c[nH]c(-c2ccccc2)n1; O=CC1=C[N]C(c2ccccc2)=N1 + [H]; 3.926
methoxycarbonyl: COC(=O)c1c[nH]c(-c2ccccc2)n1; COC(=O)C1=C[N]C(c2ccccc2)=N1 + [H]; 3.930
carboxy: O=C(O)c1c[nH]c(-c2ccccc2)n1; O=C(O)C1=C[N]C(c2ccccc2)=N1 + [H]; 3.966
nitro: O=[N+]([O-])c1c[nH]c(-c2ccccc2)n1; O=[N+]([O-])C1=C[N]C(c2ccccc2)=N1 + [H]; 3.972
trifluoromethyl: FC(F)(F)c1c[nH]c(-c2ccccc2)n1; FC(F)(F)C1=C[N]C(c2ccccc2)=N1 + [H]; 3.986